**Computed bonds broken and formed (isolated molecules, 298.15 K, bond dissociation enthalpies in kJ/mol, from a machine-learned potential, ±2 kJ/mol)**

C=CC(O)c1nncs1 + CCl -> C=CC + OC(Cl)c1nncs1; broken C-C in C=CC(O)c1nncs1 363, C-Cl in CCl 350; formed C-C in C=CC 423, C-Cl in OC(Cl)c1nncs1 297; ΔH 713 - 720 = -7 kJ/mol

C=CC(OCC(C)=O)(c1cn[nH]n1)C(C)O + O -> CO + C=CC(CO)(OCC(C)=O)c1cn[nH]n1; broken C-C in C=CC(OCC(C)=O)(c1cn[nH]n1)C(C)O 361, O-H in O 496; formed C-O in CO 384, C-H in C=CC(CO)(OCC(C)=O)c1cn[nH]n1 395; ΔH 857 - 779 = 78 kJ/mol